**Electron affinities of radicals, computed (isolated molecules, 298.15 K, from a machine-learned potential, ±0.6 kcal/mol)**

radical: anion; electron affinity (kcal/mol)
- CO[CH]C(=O)Nc1ccccc1: CO[CH-]C(=O)Nc1ccccc1; 34.2
- CO[CH]C(=O)Nc1cccc(SC)c1: CO[CH-]C(=O)Nc1cccc(SC)c1; 36.9
- CO[CH]C(=O)Nc1cccc(S(C)(=O)=O)c1: CO[CH-]C(=O)Nc1cccc(S(C)(=O)=O)c1; 42.2
- [CH2]S(=O)(=O)c1cccc(NC(=O)COC)c1: [CH2-]S(=O)(=O)c1cccc(NC(=O)COC)c1; 56.8
- COCC(=O)[N]c1ccccc1: COCC(=O)[N-]c1ccccc1; 65.7
- COCC(=O)[N]c1cccc(SC)c1: COCC(=O)[N-]c1cccc(SC)c1; 68.9
- COCC(=O)[N]c1cccc(S(C)(=O)=O)c1: COCC(=O)[N-]c1cccc(S(C)(=O)=O)c1; 77.2